Computed proton affinities of O=C(Oc1ccoc1)c1ccccc1Cc1ccccn1 (isolated molecules, 298.15 K, ±0.03 eV)

ion formed: atom; proton affinity (eV)
O=C(Oc1ccoc1)c1ccccc1Cc1cccc[nH+]1: N; 10.370